Computed isomers of C13H25N3O4S (gas phase, 298.15 K, machine-learned potential, ±0.3 kcal/mol)

isomer: ΔH relative to the lowest isomer listed (kcal/mol)
CS[C@@H](CC(C)C)[C@@]12OCC[C@H]1O[C@H](O)[C@H]2NN/C=N/O: 28.6
CS[C@@H](CC(C)C)[C@@]12OCC[C@H]1O[C@H](O)[C@@H]2NN/C=N\O: 22.0
CS[C@@H](CC(C)C)[C@@]12OCC[C@@H]1O[C@H](O)[C@@H]2NN/C=N/O: 0.0